Conformers, computed (isolated molecules, atoms numbered as in the SMILES, hydrogens last, machine-learned potential, ±0.4 kJ/mol)

C=C[C@@]1([C@@H](C)[C@@H]2CCCCSO2)CC[C@@H]2CC[C@@]21NC(C)=O:

conformer	shape	energy above the lowest (kJ/mol)
1	C1-C2-C3-C4 -108°; C2-C3-C4-C5 -48°; C3-C4-C6-C7 -166°; C17-C18-N19-C20 -36°; C18-N19-C20-C21 168°	0.00
2	C1-C2-C3-C4 148°; C2-C3-C4-C5 144°; C3-C4-C6-C7 -179°; C17-C18-N19-C20 54°; C18-N19-C20-C21 179°; hydrogen bond N19-H···O12 1.97 Å	0.92
3	C1-C2-C3-C4 6°; C2-C3-C4-C5 75°; C3-C4-C6-C7 -166°; C17-C18-N19-C20 137°; C18-N19-C20-C21 174°; hydrogen bond N19-H···O12 2.29 Å	9.21
4	C1-C2-C3-C4 -116°; C2-C3-C4-C5 -172°; C3-C4-C6-C7 -152°; C17-C18-N19-C20 -54°; C18-N19-C20-C21 178°	12.01
5	C1-C2-C3-C4 -2°; C2-C3-C4-C5 -67°; C3-C4-C6-C7 -146°; C17-C18-N19-C20 -28°; C18-N19-C20-C21 175°	14.47

C=C[C@@]1([C@@H](C)[C@@H]2CCCCSO2)CC[C@@H]2CC[C@]21NC(C)=O:

conformer	shape	energy above the lowest (kJ/mol)
1	C1-C2-C3-C4 78°; C2-C3-C4-C5 -72°; C3-C4-C6-C7 179°; C17-C18-N19-C20 50°; C18-N19-C20-C21 -179°	0.00
2	C1-C2-C3-C4 77°; C2-C3-C4-C5 -72°; C3-C4-C6-C7 179°; C17-C18-N19-C20 51°; C18-N19-C20-C21 179°	0.58
3	C1-C2-C3-C4 -103°; C2-C3-C4-C5 -57°; C3-C4-C6-C7 -175°; C17-C18-N19-C20 61°; C18-N19-C20-C21 174°	3.49
4	C1-C2-C3-C4 -126°; C2-C3-C4-C5 -59°; C3-C4-C6-C7 -92°; C17-C18-N19-C20 55°; C18-N19-C20-C21 175°	5.02
5	C1-C2-C3-C4 79°; C2-C3-C4-C5 -72°; C3-C4-C6-C7 163°; C17-C18-N19-C20 47°; C18-N19-C20-C21 -177°	17.09

C=C[C@@]1([C@@H](C)[C@@H]2CCCCSO2)CC[C@H]2CC[C@]21NC(C)=O:

conformer	shape	energy above the lowest (kJ/mol)
1	C1-C2-C3-C4 -122°; C2-C3-C4-C5 48°; C3-C4-C6-C7 162°; C17-C18-N19-C20 62°; C18-N19-C20-C21 -177°; hydrogen bond N19-H···O12 2.19 Å	0.00
2	C1-C2-C3-C4 -81°; C2-C3-C4-C5 174°; C3-C4-C6-C7 46°; C17-C18-N19-C20 57°; C18-N19-C20-C21 -177°	16.27
3	C1-C2-C3-C4 108°; C2-C3-C4-C5 -46°; C3-C4-C6-C7 -159°; C17-C18-N19-C20 46°; C18-N19-C20-C21 -177°	16.38
4	C1-C2-C3-C4 73°; C2-C3-C4-C5 57°; C3-C4-C6-C7 -179°; C17-C18-N19-C20 -54°; C18-N19-C20-C21 -164°; hydrogen bond N19-H···O12 2.12 Å	18.74
5	C1-C2-C3-C4 -97°; C2-C3-C4-C5 -152°; C3-C4-C6-C7 -72°; C17-C18-N19-C20 51°; C18-N19-C20-C21 -175°	20.13

C=C[C@@]1([C@@H](C)[C@H]2NCC[C@@H](F)[C@@H]2N(C)C)CCCO1:

conformer	shape	energy above the lowest (kJ/mol)
1	C1-C2-C3-C4 134°; C2-C3-C4-C5 169°; C3-C4-C6-N7 -68°; C10-C12-N13-C14 79°; C4 on C6 equatorial; F11 on C10 equatorial; N13 on C12 equatorial; hydrogen bond N7-H···O19 2.11 Å	0.00
2	C1-C2-C3-C4 116°; C2-C3-C4-C5 83°; C3-C4-C6-N7 -48°; C10-C12-N13-C14 87°; C4 on C6 equatorial; F11 on C10 equatorial; N13 on C12 equatorial; hydrogen bond N7-H···O19 2.27 Å	0.42
3	C1-C2-C3-C4 -131°; C2-C3-C4-C5 -59°; C3-C4-C6-N7 -62°; C10-C12-N13-C14 -52°; C4 on C6 equatorial; F11 on C10 equatorial; N13 on C12 equatorial	6.02
4	C1-C2-C3-C4 118°; C2-C3-C4-C5 -50°; C3-C4-C6-N7 136°; C10-C12-N13-C14 86°; C4 on C6 equatorial; F11 on C10 equatorial; N13 on C12 equatorial	11.33
5	C1-C2-C3-C4 112°; C2-C3-C4-C5 83°; C3-C4-C6-N7 142°; C10-C12-N13-C14 -48°; C4 on C6 equatorial; F11 on C10 equatorial; N13 on C12 equatorial	12.13

C=C[C@@]1([C@@H](C)CN(C)CCC(=O)O)C[C@H](OC(F)(F)F)[C@@H](OC)S1:

conformer	shape	energy above the lowest (kJ/mol)
1	C1-C2-C3-C4 112°; C2-C3-C4-C5 -74°; C3-C4-C6-N7 53°; C4-C6-N7-C8 -166°; C6-N7-C9-C10 -173°	0.00
2	C1-C2-C3-C4 108°; C2-C3-C4-C5 -67°; C3-C4-C6-N7 163°; C4-C6-N7-C8 -78°; C6-N7-C9-C10 -165°; hydrogen bond O13-H···N7 1.76 Å	0.89
3	C1-C2-C3-C4 -132°; C2-C3-C4-C5 57°; C3-C4-C6-N7 169°; C4-C6-N7-C8 173°; C6-N7-C9-C10 103°; hydrogen bond O13-H···N7 1.75 Å	3.77
4	C1-C2-C3-C4 128°; C2-C3-C4-C5 166°; C3-C4-C6-N7 164°; C4-C6-N7-C8 -80°; C6-N7-C9-C10 63°	4.73
5	C1-C2-C3-C4 125°; C2-C3-C4-C5 171°; C3-C4-C6-N7 172°; C4-C6-N7-C8 -74°; C6-N7-C9-C10 -174°	6.75

C=C[C@@]1([C@@H](C)CN(C)CCC(=O)O)C[C@H](OC(F)(F)F)[C@H](OC)S1:

conformer	shape	energy above the lowest (kJ/mol)
1	C1-C2-C3-C4 133°; C2-C3-C4-C5 -179°; C3-C4-C6-N7 -175°; C4-C6-N7-C8 -69°; C6-N7-C9-C10 -78°; hydrogen bond O13-H···N7 1.77 Å	0.00
2	C1-C2-C3-C4 124°; C2-C3-C4-C5 -64°; C3-C4-C6-N7 161°; C4-C6-N7-C8 157°; C6-N7-C9-C10 153°	7.10
3	C1-C2-C3-C4 -117°; C2-C3-C4-C5 -56°; C3-C4-C6-N7 -179°; C4-C6-N7-C8 165°; C6-N7-C9-C10 168°	11.28
4	C1-C2-C3-C4 -124°; C2-C3-C4-C5 56°; C3-C4-C6-N7 147°; C4-C6-N7-C8 155°; C6-N7-C9-C10 -66°	19.08
5	C1-C2-C3-C4 -102°; C2-C3-C4-C5 174°; C3-C4-C6-N7 166°; C4-C6-N7-C8 -79°; C6-N7-C9-C10 62°	21.70